## Computed reaction enthalpies from bond strengths (gas phase, 298.15 K, bond dissociation enthalpies in kcal/mol, machine-learned potential, ±0.6 kcal/mol)

CSC1CCN(OC(C)=O)CC1 + CCl → COC(C)=O + CSC1CCN(Cl)CC1; broken O-N in CSC1CCN(OC(C)=O)CC1 54.4, C-Cl in CCl 83.6; formed O-C in COC(C)=O 87.2, N-Cl in CSC1CCN(Cl)CC1 58.8; ΔH 138.0 - 146.0 = -8.0 kcal/mol

O=[N+]([O-])OCC1CC1 + N → NCO[N+](=O)[O-] + C1CC1; broken C-C in O=[N+]([O-])OCC1CC1 99.6, N-H in N 107.2; formed C-N in NCO[N+](=O)[O-] 93.0, C-H in C1CC1 108.7; ΔH 206.8 - 201.7 = 5.1 kcal/mol

CC(=O)NC(CP(C)C)C(=O)O + C → CC(=O)O + CC(=O)NCCP(C)C; broken C-C in CC(=O)NC(CP(C)C)C(=O)O 84.5, C-H in C 104.7; formed C-C in CC(=O)O 93.8, C-H in CC(=O)NCCP(C)C 91.3; ΔH 189.2 - 185.1 = 4.1 kcal/mol